# Computed bond lengths and angles of COC(=O)OCCl (isolated molecules, atoms numbered as in the SMILES, hydrogens last)

bond	length (Å)
C1-O2	1.434
O2-C3	1.324
C3=O4	1.199
C3-O5	1.349
O5-C6	1.402
C6-Cl7	1.777
C1-H8	1.086
C1-H9	1.083
C1-H10	1.086
C6-H11	1.081
C6-H12	1.083

angle	value (degrees)
C1-O2-C3	113.6
O2-C3-O4	126.8
O2-C3-O5	107.5
O4-C3-O5	125.7
C3-O5-C6	114.6
O5-C6-Cl7	111.2